## Proton affinities, computed (isolated molecules, 298.15 K, ±0.5 kcal/mol)

### CN(C)C(N)C(=O)OCCc1ccccc1

| ion formed | atom | proton affinity (kcal/mol) |
| --- | --- | --- |
| C[NH+](C)C(N)C(=O)OCCc1ccccc1 | N | 238.5 |
| CN(C)C([NH3+])C(=O)OCCc1ccccc1 | N | 229.5 |
| CN(C)C(N)C(=[OH+])OCCc1ccccc1 | O | 216.7 |

### CN(C)C(N)C(=O)OCCl

| ion formed | atom | proton affinity (kcal/mol) |
| --- | --- | --- |
| C[NH+](C)C(N)C(=O)OCCl | N | 228.5 |
| CN(C)C([NH3+])C(=O)OCCl | N | 218.3 |

### CN(C)C(N)C(=O)OCO

| ion formed | atom | proton affinity (kcal/mol) |
| --- | --- | --- |
| C[NH+](C)C(N)C(=O)OCO | N | 230.1 |
| CN(C)C([NH3+])C(=O)OCO | N | 220.3 |
| CN(C)C(N)C(=[OH+])OCO | O | 207.7 |

### CN(C)C(N)C(=O)OCS(C)(=O)=O

| ion formed | atom | proton affinity (kcal/mol) |
| --- | --- | --- |
| C[NH+](C)C(N)C(=O)OCS(C)(=O)=O | N | 234.3 |
| CN(C)C([NH3+])C(=O)OCS(C)(=O)=O | N | 221.4 |

### CN(C)C(N)C(=O)OC[N+](=O)[O-]

| ion formed | atom | proton affinity (kcal/mol) |
| --- | --- | --- |
| C[NH+](C)C(N)C(=O)OC[N+](=O)[O-] | N | 229.7 |
| CN(C)C([NH3+])C(=O)OC[N+](=O)[O-] | N | 216.6 |

### CN(C)C(N)C(=O)OCc1ccccc1

| ion formed | atom | proton affinity (kcal/mol) |
| --- | --- | --- |
| C[NH+](C)C(N)C(=O)OCc1ccccc1 | N | 234.2 |
| CN(C)C([NH3+])C(=O)OCc1ccccc1 | N | 224.7 |
| CN(C)C(N)C(=[OH+])OCc1ccccc1 | O | 213.9 |

### CN(C)COC(=O)C(N)C#N

| ion formed | atom | proton affinity (kcal/mol) |
| --- | --- | --- |
| C[NH+](C)COC(=O)C(N)C#N | N | 217.3 |

### CN(C)COC(=O)C(N)C(N)=O

| ion formed | atom | proton affinity (kcal/mol) |
| --- | --- | --- |
| C[NH+](C)COC(=O)C(N)C(N)=O | N | 233.7 |